Tautomers, computed (gas phase, 298.15 K, ±1.5 kJ/mol)

tautomer A      tautomer B      ΔH (A to B) (kJ/mol)  ΔG (A to B) (kJ/mol)
CCC(=S)C=C(O)O  CCC(=S)CC(=O)O  -12                   -17
CC=C(S)C=C(O)O  CCC(=S)CC(=O)O  -78                   -79
CC=C(S)CC(=O)O  CCC(=S)CC(=O)O  2                     2
CCC(S)=CC(=O)O  CCC(=S)CC(=O)O  19                    17